## Effects of one substituent, calculated (isolated molecules, 298.15 K, from a machine-learned potential, ±2 kJ/mol)

### Bond dissociation enthalpy

{"substituent": "chloro", "molecule": "ClCNCCl", "product": "[CH2]Cl + [NH]CCl", "bond_dissociation_enthalpy_kj_per_mol": 356}
{"substituent": "mercapto", "molecule": "SCNCCl", "product": "[NH]CS + [CH2]Cl", "bond_dissociation_enthalpy_kj_per_mol": 358}
{"substituent": "amino", "molecule": "NCNCCl", "product": "[NH]CN + [CH2]Cl", "bond_dissociation_enthalpy_kj_per_mol": 359}
{"substituent": "bromo", "molecule": "ClCNCBr", "product": "[CH2]Cl + [NH]CBr", "bond_dissociation_enthalpy_kj_per_mol": 359}
{"substituent": "methylthio", "molecule": "CSCNCCl", "product": "CSC[NH] + [CH2]Cl", "bond_dissociation_enthalpy_kj_per_mol": 360}
{"substituent": "carboxy", "molecule": "O=C(O)CNCCl", "product": "[NH]CC(=O)O + [CH2]Cl", "bond_dissociation_enthalpy_kj_per_mol": 360}
{"substituent": "methylsulfonyl", "molecule": "CS(=O)(=O)CNCCl", "product": "CS(=O)(=O)C[NH] + [CH2]Cl", "bond_dissociation_enthalpy_kj_per_mol": 361}
{"substituent": "methoxy", "molecule": "COCNCCl", "product": "COC[NH] + [CH2]Cl", "bond_dissociation_enthalpy_kj_per_mol": 362}

{"substituent": "2-thienyl", "molecule": "COc1ccc(C(CC=O)Cc2cccs2)cc1", "product": "COc1ccc(C([CH]c2cccs2)CC=O)cc1 + [H]", "bond_dissociation_enthalpy_kj_per_mol": 361}
{"substituent": "isopropenyl", "molecule": "C=C(C)CC(CC=O)c1ccc(OC)cc1", "product": "C=C(C)[CH]C(CC=O)c1ccc(OC)cc1 + [H]", "bond_dissociation_enthalpy_kj_per_mol": 367}
{"substituent": "mercapto", "molecule": "COc1ccc(C(CS)CC=O)cc1", "product": "COc1ccc(C([CH]S)CC=O)cc1 + [H]", "bond_dissociation_enthalpy_kj_per_mol": 390}
{"substituent": "hydroxy", "molecule": "COc1ccc(C(CO)CC=O)cc1", "product": "COc1ccc(C([CH]O)CC=O)cc1 + [H]", "bond_dissociation_enthalpy_kj_per_mol": 392}
{"substituent": "2-oxopropyl", "molecule": "COc1ccc(C(CC=O)CCC(C)=O)cc1", "product": "COc1ccc(C([CH]CC(C)=O)CC=O)cc1 + [H]", "bond_dissociation_enthalpy_kj_per_mol": 414}
{"substituent": "cyclobutyl", "molecule": "COc1ccc(C(CC=O)CC2CCC2)cc1", "product": "COc1ccc(C([CH]C2CCC2)CC=O)cc1 + [H]", "bond_dissociation_enthalpy_kj_per_mol": 415}
{"substituent": "methoxymethyl", "molecule": "COCCC(CC=O)c1ccc(OC)cc1", "product": "COC[CH]C(CC=O)c1ccc(OC)cc1 + [H]", "bond_dissociation_enthalpy_kj_per_mol": 421}
{"substituent": "H", "molecule": "COc1ccc(C(C)CC=O)cc1", "product": "[CH2]C(CC=O)c1ccc(OC)cc1 + [H]", "bond_dissociation_enthalpy_kj_per_mol": 425}

### Deprotonation enthalpy

{"substituent": "carbamoyl", "molecule": "CC(=O)CNC(=O)CC(N)=O", "product": "CC(=O)CNC(=O)[CH-]C(N)=O", "deprotonation_enthalpy_kj_per_mol": 1435}
{"substituent": "trifluoromethyl", "molecule": "CC(=O)CNC(=O)CC(F)(F)F", "product": "CC(=O)CNC(=O)[CH-]C(F)(F)F", "deprotonation_enthalpy_kj_per_mol": 1464}
{"substituent": "vinyl", "molecule": "C=CCC(=O)NCC(C)=O", "product": "C=C[CH-]C(=O)NCC(C)=O", "deprotonation_enthalpy_kj_per_mol": 1492}
{"substituent": "chloro", "molecule": "CC(=O)CNC(=O)CCl", "product": "CC(=O)CNC(=O)[CH-]Cl", "deprotonation_enthalpy_kj_per_mol": 1509}
{"substituent": "benzyl", "molecule": "CC(=O)CNC(=O)CCc1ccccc1", "product": "CC(=O)CNC(=O)[CH-]Cc1ccccc1", "deprotonation_enthalpy_kj_per_mol": 1520}
{"substituent": "dimethylamino", "molecule": "CC(=O)CNC(=O)CN(C)C", "product": "CC(=O)CNC(=O)[CH-]N(C)C", "deprotonation_enthalpy_kj_per_mol": 1541}
{"substituent": "isopropyl", "molecule": "CC(=O)CNC(=O)CC(C)C", "product": "CC(=O)CNC(=O)[CH-]C(C)C", "deprotonation_enthalpy_kj_per_mol": 1541}
{"substituent": "H", "molecule": "CC(=O)CNC(C)=O", "product": "[CH2-]C(=O)NCC(C)=O", "deprotonation_enthalpy_kj_per_mol": 1549}